# Proton affinities of CC(=O)CN=CCS (computed, gas phase, 298.15 K, machine-learned potential, ±1.9 kJ/mol)

ion formed: atom | proton affinity (kJ/mol)
- CC(=O)C[NH+]=CCS: N | 931.1
- CC(=O)CN=CC[SH2+]: S | 818.9